## Electron affinities of radicals (calculated, gas phase, 298.15 K, from a machine-learned potential, ±0.6 kcal/mol)

radical: anion | electron affinity (kcal/mol)
- [CH2]C(=O)c1cscc1C(C)C: [CH2-]C(=O)c1cscc1C(C)C | 49.6
- CC(C)(C[O])C[N+](=O)[O-]: CC(C)(C[O-])C[N+](=O)[O-] | 58.4
- FC(F)(F)c1nc2ccc([S])cc2[nH]1: FC(F)(F)c1nc2ccc([S-])cc2[nH]1 | 61.4
- FC(F)(F)C1=Nc2ccc(S)cc2[N]1: FC(F)(F)c1nc2ccc(S)cc2[n-]1 | 85.2